Computed electron affinities of radicals (isolated molecules, 298.15 K, from a machine-learned potential, ±1.7 kJ/mol):

| radical | anion | electron affinity (kJ/mol) |
| --- | --- | --- |
| [NH]C(=S)CN | [NH-]C(=S)CN | 281.4 |